# Electron affinities of radicals, computed (gas phase, 298.15 K, ±1.9 kJ/mol)

radical: anion | electron affinity (kJ/mol)
- [C]#CCCC(C)CN: [C-]#CCCC(C)CN | 287.1
- C#CCCC(C)C[NH]: C#CCCC(C)C[NH-] | 93.7
- [C]#CCCC(C)Cc1ccccc1: [C-]#CCCC(C)Cc1ccccc1 | 301.5
- [C]#CCCC(C)N: [C-]#CCCC(C)N | 292.0
- C#CCCC(C)[NH]: C#CCCC(C)[NH-] | 100.0
- [C]#CCCC(C)N(C)C: [C-]#CCCC(C)N(C)C | 281.6
- [C]#CCCC(C)ON=O: [C-]#CCCC(C)ON=O | 305.7
- [C]#CCCC(C)OOC: [C-]#CCCC(C)OOC | 301.4
- [C]#CCCC(C)S: [C-]#CCCC(C)S | 302.6
- C#CCCC(C)[S]: C#CCCC(C)[S-] | 221.7
- [C]#CCCC(C)[N+](=O)[O-]: [C-]#CCCC(C)[N+](=O)[O-] | 320.2